# Computed acidities of CC1CCC(C=O)C1S(N)(=O)=O (gas phase, 298.15 K, ±2 kJ/mol)

ion formed: atom | deprotonation enthalpy (kJ/mol)
CC1CC[C-](C=O)C1S(N)(=O)=O: C | 1417
CC1CCC(C=O)C1S([NH-])(=O)=O: N | 1418
CC1CCC(C=O)[C-]1S(N)(=O)=O: C | 1505